Calculated enthalpies of isomers (gas phase, 298.15 K)

C6H7NO2S (±0.2 kcal/mol):

isomer: ΔH relative to the lowest isomer listed (kcal/mol)
- N#CCCOC(=O)/C=C\S: 0.0
- N#CCCOC(=O)/C=C/S: 1.3

C13H24BN5O2 (±0.3 kcal/mol):

- C[C@@]12CNC[C@H]1C[C@@H](B(O)O)C[C@@H]2CCCc1nnn[nH]1: 10.9
- C[C@@]12CNC[C@@H]1C[C@@H](B(O)O)C[C@@H]2CCCc1nnn[nH]1: 6.2
- C[C@@]12CNC[C@@H]1C[C@H](B(O)O)C[C@H]2CCCc1nnn[nH]1: 10.2
- C[C@@]12CNC[C@@H]1C[C@@H](B(O)O)C[C@H]2CCCc1nnn[nH]1: 0.0

C5H4N2O4 (±0.5 kcal/mol):

- NC(=O)c1ccc([N+](=O)[O-])o1: 107.1
- NC(=O)c1cocc1[N+](=O)[O-]: 107.6
- O=C(O)c1cc(=O)[nH]c(=O)[nH]1: 0.0

C7H6FNO (±0.5 kcal/mol):

- CC(=O)c1cnccc1F: 8.8
- CC(=O)c1ccc(F)nc1: 1.4
- CC(=O)c1ccncc1F: 10.6
- CC(=O)c1cccc(F)n1: 0.0

C5H11ClN2 (±0.18 kcal/mol):

- N[C@@H]1NCCC[C@@H]1Cl: 0.6
- N[C@@H]1NCCC[C@H]1Cl: 0.0

C19H33FN2O (±0.3 kcal/mol):

- CN([C@@H]1CCC[C@@H]2CCC[C@H]2CC1)[C@]1(C)CC[C@]1(F)CC(N)=O: 2.4
- CN([C@@H]1CCC[C@@H]2CCC[C@@H]2CC1)[C@]1(C)CC[C@@]1(F)CC(N)=O: 6.7
- CN([C@@H]1CCC[C@@H]2CCC[C@H]2CC1)[C@@]1(C)CC[C@@]1(F)CC(N)=O: 0.0
- CN([C@@H]1CCC[C@@H]2CCC[C@@H]2CC1)[C@]1(C)CC[C@]1(F)CC(N)=O: 3.7

C7H8O4 (±0.5 kcal/mol):

- O=C(CO)[C@@H](O)c1ccco1: 18.3
- C#C[C@@H](O)C(=O)OCC(C)=O: 39.3
- C#CCOC(=O)[C@@H](O)C(C)=O: 38.1
- C=CCC(=O)C(=O)OC(C)=O: 4.8
- COC(=O)c1ccc(OC)o1: 16.1
- C=C(C)C(=O)C(=O)CC(=O)O: 0.0
- C=CCC(=O)C(=O)CC(=O)O: 3.5
- CC(=O)OC(=O)C(=O)C1CC1: 7.6

C8H11BClN3O4 (±0.7 kcal/mol):

- COC(=O)OB(O)c1nc(Cl)nc(C(C)C)n1: 0.0
- O=CCOB(OCCO)c1ncc(CCl)nn1: 73.0